Calculated bond lengths and angles of CN(O)C[Si@](CCO)(CO[C@]1(C)C[C@@H]1[N+](=O)[O-])c1cc[nH]c1 (gas phase, atoms numbered as in the SMILES, hydrogens last):

bond: length (Å)
C1-N2: 1.455
N2-O3: 1.435
N2-C4: 1.469
C4-Si5: 1.886
Si5-C6: 1.874
C6-C7: 1.531
C7-O8: 1.411
Si5-C9: 1.897
C9-O10: 1.444
O10-C11: 1.390
C11-C12: 1.504
C11-C13: 1.486
C13-C14: 1.504
C14-N15: 1.461
N15=O16: 1.221
N15-O17: 1.225
Si5-C18: 1.845
C18:C19: 1.434
C19:C20: 1.371
C20:N21: 1.370
N21:C22: 1.364
C14-C11: 1.524
C22:C18: 1.383

angle: value (degrees)
C1-N2-O3: 104.4
C1-N2-C4: 111.2
O3-N2-C4: 106.7
N2-C4-Si5: 113.1
C4-Si5-C6: 110.9
C4-Si5-C9: 112.4
C4-Si5-C18: 109.0
C6-Si5-C9: 108.6
C6-Si5-C18: 109.5
C9-Si5-C18: 106.3
Si5-C6-C7: 117.4
C6-C7-O8: 113.3
Si5-C9-O10: 111.0
C9-O10-C11: 115.3